# Conformers, computed (gas phase, atoms numbered as in the SMILES, hydrogens last, from a machine-learned potential, ±0.004 eV)

## C#C[C@H]1CNC[C@H]2C[C@H](C#CO)[C@@]23[C@@H]1C[C@H](CN)N3/C=N/O

conformer: shape, relative energy (eV)
- 1: C15-C16-C17-N18 -168°; C16-C17-N18-H41 -23°; C16-N19-C20-N21 -15°; C20-N21-O22-H44 179°; hydrogen bond O12-H···N18 1.73 Å; hydrogen bond N18-H···N21 2.10 Å, 0.000
- 2: C15-C16-C17-N18 -162°; C16-C17-N18-H41 -21°; C16-N19-C20-N21 -9°; C20-N21-O22-H44 -174°; hydrogen bond O12-H···N18 1.68 Å; hydrogen bond N18-H···N21 2.02 Å, 0.028
- 3: C15-C16-C17-N18 61°; C16-C17-N18-H41 -171°; C16-N19-C20-N21 8°; C20-N21-O22-H44 -167°; hydrogen bond O12-H···O22 2.00 Å, 0.220
- 4: C15-C16-C17-N18 -59°; C16-C17-N18-H41 -45°; C16-N19-C20-N21 -5°; C20-N21-O22-H44 179°, 0.229

## C#C[C@H]1CNC[C@H]2C[C@@H](C#CO)[C@]23[C@@H]1C[C@H](CN)N3/C=N\O

- 1: C15-C16-C17-N18 75°; C16-C17-N18-H41 -171°; C16-N19-C20-N21 11°; C20-N21-O22-H44 -164°; hydrogen bond O12-H···O22 1.89 Å, 0.000
- 2: C15-C16-C17-N18 -54°; C16-C17-N18-H41 -57°; C16-N19-C20-N21 12°; C20-N21-O22-H44 -162°; hydrogen bond O12-H···O22 1.89 Å, 0.015
- 3: C15-C16-C17-N18 -60°; C16-C17-N18-H41 167°; C16-N19-C20-N21 11°; C20-N21-O22-H44 -164°; hydrogen bond O12-H···O22 1.90 Å, 0.018
- 4: C15-C16-C17-N18 73°; C16-C17-N18-H41 -75°; C16-N19-C20-N21 12°; C20-N21-O22-H44 -163°; hydrogen bond O12-H···O22 1.88 Å, 0.033
- 5: C15-C16-C17-N18 -53°; C16-C17-N18-H41 -70°; C16-N19-C20-N21 -135°; C20-N21-O22-H44 6°, 0.271